**Computed bond dissociation enthalpies (gas phase, 298.15 K, from a machine-learned potential, ±0.02 eV)**

CC(CS(C)(=O)=O)[N+](=O)[O-]:

| bond | radicals formed | bond dissociation enthalpy (eV) |
| --- | --- | --- |
| C-C | [CH3] (methyl radical) + CS(=O)(=O)C[CH][N+](=O)[O-] | 3.801 |
| C-C | C[CH][N+](=O)[O-] + [CH2]S(C)(=O)=O | 3.805 |
| C-S | [CH2]C(C)[N+](=O)[O-] + C[S](=O)=O | 3.091 |
| C-S | CC(C[S](=O)=O)[N+](=O)[O-] + [CH3] (methyl radical) | 3.165 |
| C-H | [CH2]C(CS(C)(=O)=O)[N+](=O)[O-] + [H] (hydrogen atom) | 4.489 |
| C-H | C[C](CS(C)(=O)=O)[N+](=O)[O-] + [H] (hydrogen atom) | 3.975 |
| C-H | CC([CH]S(C)(=O)=O)[N+](=O)[O-] + [H] (hydrogen atom) | 4.388 |
| C-H | [CH2]S(=O)(=O)CC(C)[N+](=O)[O-] + [H] (hydrogen atom) | 4.535 |
| C-N | C[CH]CS(C)(=O)=O + O=[N+][O-] | 2.535 |

CC(=O)C(Br)CCB(O)O:

| bond | radicals formed | bond dissociation enthalpy (eV) |
| --- | --- | --- |
| C-C | [CH3] (methyl radical) + O=[C]C(Br)CCB(O)O | 3.693 |
| C-C | C[C]=O (acetyl radical) + OB(O)CC[CH]Br | 3.503 |
| C-Br | CC(=O)[CH]CCB(O)O + [Br] (bromine atom) | 2.515 |
| C-C | CC(=O)[CH]Br + [CH2]CB(O)O | 3.493 |
| C-C | [CH2]C(Br)C(C)=O + [CH2]B(O)O | 3.615 |
| C-B | [CH2]CC(Br)C(C)=O + O[B]O | 4.474 |
| B-O | CC(=O)C(Br)CC[B]O + [OH] (hydroxyl radical) | 6.486 |
| C-H | [CH2]C(=O)C(Br)CCB(O)O + [H] (hydrogen atom) | 4.167 |
| C-H | CC(=O)[C](Br)CCB(O)O + [H] (hydrogen atom) | 3.685 |
| C-H | CC(=O)C(Br)[CH]CB(O)O + [H] (hydrogen atom) | 4.062 |
| C-H | CC(=O)C(Br)C[CH]B(O)O + [H] (hydrogen atom) | 4.118 |
| O-H | CC(=O)C(Br)CCB([O])O + [H] (hydrogen atom) | 4.999 |